Distorted molecules, computed positions (Å) and forces (kcal/mol/Å, ±0.2). Atoms in the order of the SMILES, hydrogens last

## CC(=O)NCC(=O)SCCN

Energy above the relaxed shape: 38.6 kcal/mol

C1: at (3.124, 0.630, 3.059); force (0.0, -0.2, 0.2)
C2: at (1.841, 1.217, 2.530); force (2.2, 1.8, 2.5)
O3: at (1.425, 2.309, 2.876); force (-0.5, -1.1, -1.0)
N4: at (1.162, 0.450, 1.641); force (1.3, -4.3, -1.5)
C5: at (-0.078, 0.912, 1.086); force (-7.8, 0.6, -4.4)
C6: at (-0.607, -0.120, 0.113); force (-1.0, -5.7, -8.0)
O7: at (-0.035, -1.162, -0.111); force (-41.9, 42.9, -1.6)
S8: at (-2.589, 0.509, -0.855); force (87.9, -20.8, 49.6)
C9: at (-2.459, -1.071, -1.679); force (-39.1, 9.5, -27.1)
C10: at (-2.004, -0.875, -3.125); force (-3.0, -10.0, -2.1)
N11: at (-0.587, -0.629, -3.319); force (2.0, 1.3, 0.6)
H12: at (3.003, 0.440, 4.124); force (-0.1, 0.1, -0.4)
H13: at (3.406, -0.295, 2.561); force (0.0, 0.0, 0.1)
H14: at (3.915, 1.364, 2.939); force (-0.1, 0.0, 0.0)
H15: at (1.494, -0.453, 1.347); force (1.6, 1.9, 2.1)
H16: at (0.050, 1.864, 0.566); force (-2.0, -1.1, -1.8)
H17: at (-0.824, 1.085, 1.865); force (-1.9, -0.9, -2.0)
H18: at (-1.948, -1.914, -1.216); force (3.1, 10.9, 11.6)
H19: at (-3.535, -1.239, -1.628); force (-2.3, -23.9, -14.6)
H20: at (-2.281, -1.774, -3.678); force (2.1, -0.8, -2.2)
H21: at (-2.556, -0.047, -3.570); force (0.0, -0.7, 0.5)
H22: at (-0.333, 0.265, -2.920); force (-0.5, 0.8, 0.3)
H23: at (-0.040, -1.326, -2.830); force (0.1, -0.4, -0.6)

## NC(=O)NC(N)=O

Energy above the relaxed shape: 141.9 kcal/mol

N1: at (1.720, -0.499, 1.328); force (-278.2, 252.4, -309.4)
C2: at (0.442, -0.836, 1.018); force (-29.5, -275.9, 198.9)
O3: at (-0.033, -1.970, 1.731); force (51.3, 95.9, -54.8)
N4: at (-0.541, -0.493, 0.255); force (-25.4, 132.8, -148.9)
C5: at (-0.171, 0.714, -0.776); force (4.3, -45.6, 50.2)
N6: at (-1.257, 0.842, -1.512); force (176.0, 152.0, -84.1)
O7: at (0.870, 1.378, -0.906); force (-53.0, -48.5, 27.6)
H8: at (2.271, -0.865, 1.846); force (186.2, -134.9, 188.4)
H9: at (1.713, 0.409, 0.710); force (58.5, -37.1, 45.3)
H10: at (-1.526, -0.989, -0.052); force (94.8, 23.3, 45.9)
H11: at (-1.310, 1.804, -1.933); force (23.8, -29.7, 0.6)
H12: at (-2.113, 0.676, -1.498); force (-208.9, -84.7, 40.3)